Calculated reaction energies (isolated molecules, 298.15 K, ±0.7 kcal/mol):

reaction: ΔH (kcal/mol)
NS(=O)(=O)c1cocn1 + chlorine (ClCl) = NS(=O)(=O)c1ncoc1Cl + hydrogen chloride (Cl): -23.1
NS(=O)(=O)c1cocn1 + nitric acid (O[N+](=O)[O-]) = NS(=O)(=O)c1ncoc1[N+](=O)[O-] + water (O): -16.0
NS(=O)(=O)c1cocn1 + chlorine (ClCl) = NS(=O)(=O)c1coc(Cl)n1 + hydrogen chloride (Cl): -24.5
NS(=O)(=O)c1cocn1 + nitric acid (O[N+](=O)[O-]) = NS(=O)(=O)c1coc([N+](=O)[O-])n1 + water (O): -16.5
NS(=O)(=O)c1csnn1 + nitric acid (O[N+](=O)[O-]) = NS(=O)(=O)c1nnsc1[N+](=O)[O-] + water (O): -13.7
NS(=O)(=O)c1csnn1 + chlorine (ClCl) = NS(=O)(=O)c1nnsc1Cl + hydrogen chloride (Cl): -21.4
NS(=O)(=O)c1n[nH]c(S(=O)(=O)Nc2nsc(C(F)F)n2)n1 + methane (C) = Cc1nc(NS(=O)(=O)c2nc(S(N)(=O)=O)n[nH]2)ns1 + FCF: -1.0
NS(=O)(=O)c1n[nH]c(S(=O)(=O)Nc2nsc(C(F)F)n2)n1 + chlorine (ClCl) = NS(=O)(=O)c1n[nH]c(S(=O)(=O)Nc2nsc(C(F)(F)Cl)n2)n1 + hydrogen chloride (Cl): -26.9